Conformers of CC(C)c1cccc2nnc(B(O)OC(=O)Nc3cnno3)nc12, computed (gas phase, atoms numbered as in the SMILES, hydrogens last, ±0.4 kJ/mol)

conformer	shape	ΔE (kJ/mol)
1	C1-C2-C4-C5 -112°; N10-C11-B12-O13 -6°; C11-B12-O13-H35 3°; C11-B12-O14-C15 -38°; B12-O14-C15-O16 -40°; hydrogen bond O13-H···N10 2.25 Å	0.0
2	C1-C2-C4-C5 -22°; N10-C11-B12-O13 177°; C11-B12-O13-H35 180°; C11-B12-O14-C15 -179°; B12-O14-C15-O16 -2°; hydrogen bond O13-H···O16 1.90 Å	1.5
3	C1-C2-C4-C5 -101°; N10-C11-B12-O13 0°; C11-B12-O13-H35 0°; C11-B12-O14-C15 179°; B12-O14-C15-O16 179°; hydrogen bond O13-H···N10 2.17 Å; hydrogen bond N17-H···O13 1.90 Å	7.7
4	C1-C2-C4-C5 -58°; N10-C11-B12-O13 -12°; C11-B12-O13-H35 -179°; C11-B12-O14-C15 179°; B12-O14-C15-O16 -2°; hydrogen bond O13-H···O16 1.90 Å	9.3